Computed geometry and vibrations of CC(=O)OC/C=N\CO, C5H9NO3 (isolated molecules, Å, at the energy minimum):

18
C5H9NO3
C 2.4130 -1.2229 -2.3929
C 1.6456 -0.1995 -1.6147
O 1.7594 0.9937 -1.7081
O 0.7702 -0.7895 -0.7714
C -0.0175 0.1195 -0.0031
C -0.8838 -0.7033 0.9029
N -1.7244 -0.2438 1.7345
C -1.8673 1.1908 1.8518
O -3.0183 1.4980 2.5898
H 2.8456 -1.9581 -1.7190
H 1.7327 -1.7463 -3.0621
H 3.1880 -0.7304 -2.9682
H 0.6335 0.7864 0.5654
H -0.6180 0.7437 -0.6675
H -0.7655 -1.7808 0.8312
H -1.9792 1.6777 0.8802
H -0.9711 1.5903 2.3418
H -3.1429 0.7744 3.2091

Vibrational wavenumbers, cm⁻¹: 30, 46, 59, 74, 92, 181, 186, 218, 314, 401, 429, 478, 605, 639, 688, 786, 921, 962, 1006, 1045, 1074, 1079, 1102, 1112, 1132, 1260, 1266, 1281, 1349, 1358, 1405, 1422, 1450, 1481, 1488, 1492, 1511, 1721, 1808, 2984, 3043, 3051, 3068, 3085, 3136, 3143, 3184, 3828
Zero-point energy: 380 kJ/mol
Entropy at 298.15 K (vibrations below 60 cm^-1 counted as 60): 434.9 J/(mol K)
Rotational constants (GHz): 5.686, 0.582, 0.534